**Computed tautomeric equilibria (isolated molecules, 298.15 K, ±0.018 eV)**

tautomer A         tautomer B         ΔH (A to B) (eV)  ΔG (A to B) (eV)
O=C(CO)CB(O)O      OC=C(O)CB(O)O      0.513             0.504
O=C(CO)CB(O)O      OCC(O)=CB(O)O      0.393             0.397
O=C(CO)CB(O)O      O=CC(O)CB(O)O      0.241             0.245
O=C(CO)CC(F)(F)F   OC=C(O)CC(F)(F)F   0.274             0.283
O=C(CO)CC(F)(F)F   OCC(O)=CC(F)(F)F   0.435             0.441
O=C(CO)CC(F)(F)F   O=CC(O)CC(F)(F)F   0.094             0.105
O=C(CO)CC1CO1      O=CC(O)CC1CO1      0.138             0.151
O=C(CO)CC1CO1      OC=C(O)CC1CO1      0.260             0.302
O=C(CO)CC1CO1      OCC(O)=CC1CO1      0.345             0.366
O=C(CO)CCc1ccccc1  O=CC(O)CCc1ccccc1  0.156             0.157
O=C(CO)CCc1ccccc1  OC=C(O)CCc1ccccc1  0.427             0.434
O=C(CO)CCc1ccccc1  OCC(O)=CCc1ccccc1  0.531             0.522
O=C(CO)COC(F)(F)F  OCC(O)=COC(F)(F)F  0.439             0.431
O=C(CO)COC(F)(F)F  O=CC(O)COC(F)(F)F  0.075             0.086
O=C(CO)COC(F)(F)F  OC=C(O)COC(F)(F)F  0.290             0.300
O=C(CO)CS          OCC(O)C=S          0.544             0.574
O=C(CO)CS          O=CC(O)CS          0.077             0.102
O=C(CO)CS          OCC(O)=CS          0.318             0.331
O=C(CO)CS          OC=C(O)CS          0.277             0.301
O=C(COO)CC(F)(F)F  OOC=C(O)CC(F)(F)F  0.369             0.343
O=C(COO)CC(F)(F)F  OOCC(O)=CC(F)(F)F  0.388             0.373
O=C(COO)Cc1ccccc1  OOCC(O)=Cc1ccccc1  0.331             0.324
O=C(COO)Cc1ccccc1  OOC=C(O)Cc1ccccc1  0.428             0.404
O=C(CS)CBr         OC(=CBr)CS         0.319             0.333
O=C(CS)CBr         OC(=CS)CBr         0.232             0.246
O=C(CS)CBr         OC(C=S)CBr         0.484             0.515
O=C(CS)CC(F)(F)F   OC(=CC(F)(F)F)CS   0.370             0.380
O=C(CS)CC(F)(F)F   OC(=CS)CC(F)(F)F   0.214             0.227
O=C(CS)CC(F)(F)F   OC(C=S)CC(F)(F)F   0.509             0.536
O=C(CS)CC1CC1      OC(=CS)CC1CC1      0.239             0.265
O=C(CS)CC1CC1      OC(C=S)CC1CC1      0.548             0.576
O=C(CS)CC1CC1      OC(=CC1CC1)CS      0.343             0.361
O=C(CS)CCc1ccccc1  OC(=CS)CCc1ccccc1  0.268             0.275
O=C(CS)CCc1ccccc1  OC(=CCc1ccccc1)CS  0.430             0.427
O=C(CS)CCc1ccccc1  OC(C=S)CCc1ccccc1  0.563             0.576